# Computed isomers (isolated molecules, 298.15 K, ±0.3 kcal/mol)

## C5H8F2O

isomer	ΔH relative to the lowest isomer listed (kcal/mol)
CC(=O)CCC(F)F	0.0
CCC(=O)CC(F)F	2.3
O=CCCCC(F)F	7.7
FC(F)CC[C@@H]1CO1	30.1

## C15H27ClF2O2S

isomer	ΔH relative to the lowest isomer listed (kcal/mol)
CS[C@@H](O)OCC[C@@H]1CC[C@@H](C(F)F)[C@@H](C(C)C)[C@H](Cl)C1	0.0
CS[C@@H](O)OCC[C@@H]1CC[C@H](C(F)F)[C@@H](C(C)C)[C@@H](Cl)C1	0.4
CS[C@@H](O)OCC[C@H]1CC[C@@H](C(F)F)[C@@H](C(C)C)[C@@H](Cl)C1	0.4
CS[C@@H](O)OCC[C@@H]1CC[C@@H](C(F)F)[C@@H](C(C)C)[C@@H](Cl)C1	1.8